Distorted molecules: calculated positions (bohr) and forces (hartree/bohr, ±0.00018); atoms in the order of the SMILES, hydrogens last

C=C[C@H](O)C[C@@H](C=C)c1ccc(C#N)cc1:

Energy above the relaxed shape: 0.1452 hartree

| atom | x (bohr) | y (bohr) | z (bohr) | Fx (hartree/bohr) | Fy (hartree/bohr) | Fz (hartree/bohr) |
| --- | --- | --- | --- | --- | --- | --- |
| C1 | 8.664 | 0.617 | -1.105 | 0.0968 | 0.0430 | 0.0087 |
| C2 | 6.497 | 0.794 | -2.180 | -0.0907 | -0.0213 | -0.0521 |
| C3 | 4.285 | -1.102 | -1.437 | 0.0646 | 0.0037 | -0.0542 |
| O4 | 3.524 | -2.682 | -3.628 | 0.0363 | -0.0007 | 0.0155 |
| C5 | 2.061 | 0.297 | -0.847 | -0.0313 | 0.0194 | -0.0723 |
| C6 | -0.100 | -1.168 | -0.127 | -0.0471 | -0.0240 | 0.0750 |
| C7 | 0.489 | -2.477 | 2.528 | -0.0269 | -0.1538 | -0.1927 |
| C8 | 0.701 | -5.064 | 2.604 | -0.0299 | 0.0418 | -0.0781 |
| C9 | -2.443 | 0.582 | 0.442 | -0.0102 | -0.1299 | -0.1067 |
| C10 | -2.609 | 2.462 | 1.999 | 0.0098 | 0.0219 | 0.0257 |
| C11 | -4.795 | 3.807 | 2.299 | -0.0059 | 0.0255 | 0.0348 |
| C12 | -6.810 | 3.036 | 1.001 | -0.0699 | 0.0172 | -0.0430 |
| C13 | -9.303 | 4.498 | 1.185 | -0.0284 | 0.0397 | 0.0245 |
| N14 | -11.072 | 5.882 | 1.637 | 0.0732 | -0.0622 | -0.0228 |
| C15 | -6.623 | 1.089 | -0.921 | -0.1037 | 0.0614 | 0.0384 |
| C16 | -4.672 | -0.343 | -1.048 | 0.0963 | 0.0050 | 0.0104 |
| H17 | 10.357 | 2.013 | -1.783 | -0.0422 | -0.0389 | 0.0210 |
| H18 | 9.045 | -0.617 | 0.517 | -0.0013 | 0.0048 | -0.0097 |
| H19 | 5.942 | 1.956 | -3.909 | 0.0165 | -0.0108 | 0.0279 |
| H20 | 5.180 | -2.169 | 0.038 | -0.0097 | -0.0153 | 0.0110 |
| H21 | 5.039 | -3.612 | -4.199 | -0.0201 | 0.0129 | 0.0085 |
| H22 | 1.440 | 1.389 | -2.593 | 0.0133 | -0.0105 | 0.0138 |
| H23 | 2.334 | 1.641 | 0.439 | 0.0207 | 0.0567 | 0.0571 |
| H24 | -0.474 | -2.613 | -1.596 | -0.0059 | 0.0086 | 0.0147 |
| H25 | 0.692 | -1.500 | 3.939 | 0.0257 | 0.1092 | 0.1512 |
| H26 | 1.191 | -6.099 | 4.126 | 0.0142 | -0.0269 | 0.0548 |
| H27 | 0.207 | -6.302 | 0.869 | 0.0123 | 0.0279 | 0.0276 |
| H28 | -1.084 | 2.712 | 3.182 | 0.0337 | 0.0190 | 0.0236 |
| H29 | -4.879 | 5.329 | 3.672 | -0.0027 | -0.0022 | -0.0035 |
| H30 | -8.411 | 0.850 | -1.881 | 0.0039 | -0.0080 | -0.0088 |
| H31 | -4.568 | -1.723 | -2.512 | 0.0090 | -0.0130 | -0.0005 |

CC/C=C/C=C\C=C/N:

Energy above the relaxed shape: 0.0416 hartree

| atom | x (bohr) | y (bohr) | z (bohr) | Fx (hartree/bohr) | Fy (hartree/bohr) | Fz (hartree/bohr) |
| --- | --- | --- | --- | --- | --- | --- |
| C1 | -1.906 | 0.762 | -7.535 | 0.0489 | 0.0416 | 0.0139 |
| C2 | 0.498 | 0.292 | -6.051 | -0.0146 | -0.0877 | 0.0252 |
| C3 | 0.025 | -1.376 | -3.685 | -0.0162 | 0.0122 | 0.0144 |
| C4 | 0.283 | -0.591 | -1.286 | 0.0042 | 0.0079 | 0.0249 |
| C5 | -0.441 | -1.996 | 1.076 | -0.0030 | -0.0304 | -0.0940 |
| C6 | -0.005 | -1.349 | 3.398 | 0.0068 | 0.0368 | 0.0571 |
| C7 | 1.059 | 1.054 | 4.283 | 0.0176 | -0.0069 | 0.0293 |
| C8 | 1.386 | 1.621 | 6.837 | 0.0076 | 0.0417 | -0.0775 |
| N9 | 0.547 | 0.365 | 8.815 | -0.0705 | -0.0653 | 0.0555 |
| H10 | -1.254 | 1.891 | -9.133 | -0.0159 | 0.0019 | -0.0027 |
| H11 | -2.579 | -0.940 | -8.078 | -0.0286 | -0.0516 | -0.0237 |
| H12 | -3.214 | 1.700 | -6.300 | -0.0084 | 0.0083 | -0.0016 |
| H13 | 1.926 | -0.889 | -6.984 | -0.0028 | 0.0138 | -0.0149 |
| H14 | 1.260 | 1.921 | -5.392 | 0.0278 | 0.0510 | 0.0159 |
| H15 | -0.843 | -3.233 | -3.707 | -0.0006 | -0.0033 | -0.0193 |
| H16 | 1.156 | 1.230 | -0.943 | -0.0015 | 0.0042 | -0.0013 |
| H17 | -1.261 | -3.877 | 0.654 | 0.0035 | 0.0118 | 0.0064 |
| H18 | -0.590 | -2.638 | 4.855 | -0.0019 | -0.0055 | 0.0043 |
| H19 | 2.044 | 2.242 | 2.924 | -0.0053 | -0.0003 | 0.0058 |
| H20 | 2.290 | 3.411 | 7.354 | 0.0006 | -0.0078 | -0.0065 |
| H21 | -0.003 | 1.350 | 10.382 | 0.0124 | 0.0005 | -0.0113 |
| H22 | -0.970 | -0.962 | 8.514 | 0.0398 | 0.0272 | 0.0001 |

N[C@H]1C[C@H]1O:

Energy above the relaxed shape: 0.3743 hartree

| atom | x (bohr) | y (bohr) | z (bohr) | Fx (hartree/bohr) | Fy (hartree/bohr) | Fz (hartree/bohr) |
| --- | --- | --- | --- | --- | --- | --- |
| N1 | -0.674 | -1.434 | -2.473 | 0.0553 | -0.0373 | -0.0047 |
| C2 | 0.607 | 0.135 | -0.459 | 0.0517 | 0.1499 | -0.3104 |
| C3 | -1.174 | 1.748 | 1.026 | 0.6062 | 0.1820 | 0.1166 |
| C4 | 0.596 | -0.101 | 1.983 | 0.0624 | 0.1947 | 0.0045 |
| O5 | -0.142 | -2.039 | 2.566 | -0.1869 | -0.4069 | 0.0833 |
| H6 | 0.970 | -2.392 | -3.506 | -0.0634 | 0.0317 | 0.0309 |
| H7 | -1.839 | -0.516 | -3.828 | 0.0289 | -0.0075 | 0.0338 |
| H8 | 2.421 | 1.556 | -1.867 | -0.0467 | -0.0419 | 0.0511 |
| H9 | -2.588 | 1.605 | 0.797 | -0.5878 | -0.0705 | -0.0819 |
| H10 | -0.429 | 3.829 | 1.855 | -0.0266 | -0.0535 | -0.0398 |
| H11 | 2.228 | 0.316 | 2.771 | 0.0731 | 0.0454 | 0.0494 |
| H12 | -1.196 | -2.799 | 0.874 | 0.0339 | 0.0139 | 0.0672 |

CC/C(Cc1ccc(C)cc1)=N\C:

Energy above the relaxed shape: 0.0214 hartree

| atom | x (bohr) | y (bohr) | z (bohr) | Fx (hartree/bohr) | Fy (hartree/bohr) | Fz (hartree/bohr) |
| --- | --- | --- | --- | --- | --- | --- |
| C1 | 0.505 | -3.443 | -2.517 | -0.0181 | -0.0096 | 0.0197 |
| C2 | 3.092 | -2.662 | -1.561 | 0.0111 | -0.0084 | -0.0328 |
| C3 | 3.531 | 0.107 | -1.857 | 0.0121 | 0.0458 | 0.0113 |
| C4 | 3.404 | 1.718 | 0.554 | -0.0118 | -0.0579 | 0.0282 |
| C5 | 0.700 | 1.526 | 1.688 | 0.0463 | 0.0043 | -0.0088 |
| C6 | 0.174 | 0.125 | 3.829 | 0.0009 | 0.0014 | 0.0022 |
| C7 | -2.247 | -0.016 | 4.741 | -0.0283 | -0.0099 | -0.0024 |
| C8 | -4.286 | 1.145 | 3.424 | 0.0072 | -0.0020 | 0.0279 |
| C9 | -6.981 | 1.049 | 4.460 | 0.0279 | -0.0499 | -0.0189 |
| C10 | -3.674 | 2.541 | 1.324 | -0.0225 | 0.0161 | -0.0088 |
| C11 | -1.188 | 2.780 | 0.491 | -0.0285 | 0.0101 | -0.0287 |
| N12 | 4.030 | 1.393 | -3.871 | -0.0119 | -0.0175 | 0.0311 |
| C13 | 4.118 | 0.007 | -6.140 | 0.0186 | 0.0171 | -0.0619 |
| H14 | -0.936 | -2.566 | -1.285 | 0.0039 | 0.0016 | -0.0111 |
| H15 | 0.181 | -2.957 | -4.475 | -0.0007 | 0.0034 | -0.0023 |
| H16 | 0.145 | -5.476 | -2.281 | 0.0072 | 0.0037 | -0.0034 |
| H17 | 4.585 | -3.699 | -2.597 | -0.0064 | 0.0043 | 0.0029 |
| H18 | 3.325 | -3.189 | 0.351 | -0.0002 | -0.0034 | 0.0229 |
| H19 | 4.796 | 0.902 | 1.981 | -0.0161 | 0.0106 | -0.0161 |
| H20 | 3.864 | 3.608 | 0.207 | 0.0078 | 0.0265 | -0.0100 |
| H21 | 1.686 | -0.819 | 4.775 | 0.0070 | -0.0054 | 0.0060 |
| H22 | -2.658 | -1.230 | 6.357 | 0.0013 | 0.0064 | -0.0016 |
| H23 | -7.484 | -1.025 | 4.571 | -0.0019 | 0.0229 | -0.0014 |
| H24 | -7.049 | 1.753 | 6.321 | -0.0029 | 0.0124 | 0.0208 |
| H25 | -8.234 | 2.003 | 3.211 | -0.0121 | 0.0072 | -0.0063 |
| H26 | -5.274 | 3.535 | 0.394 | 0.0175 | -0.0067 | 0.0017 |
| H27 | -0.892 | 3.785 | -1.299 | 0.0050 | -0.0018 | 0.0107 |
| H28 | 5.816 | 0.708 | -7.261 | -0.0196 | -0.0074 | 0.0117 |
| H29 | 2.463 | 0.524 | -7.372 | 0.0129 | -0.0080 | 0.0126 |
| H30 | 4.346 | -2.024 | -6.059 | -0.0053 | -0.0059 | 0.0046 |

C=C(C)[C@H]1C=C(F)C1:

Energy above the relaxed shape: 0.0496 hartree

| atom | x (bohr) | y (bohr) | z (bohr) | Fx (hartree/bohr) | Fy (hartree/bohr) | Fz (hartree/bohr) |
| --- | --- | --- | --- | --- | --- | --- |
| C1 | 3.542 | 0.267 | -0.252 | 0.1132 | -0.0466 | -0.0170 |
| C2 | 1.344 | 1.073 | 0.092 | -0.0511 | 0.0949 | 0.0627 |
| C3 | 0.842 | 3.438 | 1.626 | 0.0674 | 0.0367 | -0.0073 |
| C4 | -0.901 | 0.075 | -0.820 | -0.0664 | -0.0141 | -0.1088 |
| C5 | -0.572 | -2.242 | -2.538 | -0.0411 | -0.0607 | 0.0054 |
| C6 | -2.182 | -3.647 | -1.005 | 0.0557 | 0.0446 | -0.0168 |
| F7 | -2.872 | -5.995 | -0.756 | -0.0084 | -0.0162 | -0.0073 |
| C8 | -2.520 | -1.599 | 0.832 | -0.0451 | 0.0159 | 0.0383 |
| H9 | 5.267 | 1.082 | 0.541 | -0.0106 | 0.0029 | -0.0006 |
| H10 | 3.901 | -1.419 | -1.347 | -0.0018 | -0.0018 | -0.0026 |
| H11 | -0.376 | 3.292 | 3.133 | -0.0331 | -0.0181 | 0.0353 |
| H12 | 0.004 | 4.998 | 0.530 | 0.0078 | -0.0070 | -0.0045 |
| H13 | 2.689 | 4.202 | 2.580 | -0.0312 | -0.0127 | -0.0227 |
| H14 | -2.074 | 1.545 | -2.043 | 0.0215 | -0.0216 | 0.0333 |
| H15 | 0.215 | -2.903 | -4.340 | 0.0049 | 0.0162 | 0.0086 |
| H16 | -1.624 | -1.738 | 2.675 | -0.0030 | -0.0098 | 0.0046 |
| H17 | -4.552 | -0.997 | 1.092 | 0.0212 | -0.0025 | -0.0007 |

COS(=O)(=O)OCO:

Energy above the relaxed shape: 0.0105 hartree

| atom | x (bohr) | y (bohr) | z (bohr) | Fx (hartree/bohr) | Fy (hartree/bohr) | Fz (hartree/bohr) |
| --- | --- | --- | --- | --- | --- | --- |
| C1 | -3.828 | -1.120 | -1.466 | -0.0127 | -0.0131 | -0.0077 |
| O2 | -1.403 | -0.161 | -2.208 | 0.0029 | 0.0123 | -0.0001 |
| S3 | 0.950 | -1.450 | -1.003 | 0.0291 | -0.0200 | -0.0387 |
| O4 | 0.537 | -4.116 | -0.964 | 0.0054 | 0.0198 | 0.0016 |
| O5 | 3.101 | -0.317 | -2.254 | -0.0251 | -0.0126 | 0.0120 |
| O6 | 0.951 | -0.556 | 1.736 | -0.0046 | 0.0009 | 0.0264 |
| C7 | 1.820 | 2.006 | 2.210 | -0.0352 | 0.0243 | 0.0385 |
| O8 | 4.365 | 2.177 | 2.428 | 0.0088 | -0.0040 | -0.0439 |
| H9 | -3.942 | -3.119 | -2.163 | -0.0050 | 0.0209 | 0.0068 |
| H10 | -4.004 | -1.102 | 0.613 | -0.0015 | 0.0024 | -0.0106 |
| H11 | -5.216 | 0.169 | -2.412 | 0.0127 | -0.0161 | 0.0118 |
| H12 | 1.014 | 2.507 | 4.140 | 0.0088 | -0.0116 | -0.0259 |
| H13 | 0.821 | 3.224 | 0.813 | 0.0169 | -0.0064 | 0.0030 |
| H14 | 4.973 | 1.923 | 0.660 | -0.0005 | 0.0031 | 0.0270 |